**Conformers (computed, gas phase, atoms numbered as in the SMILES, hydrogens last, from a machine-learned potential, ±0.004 eV)**

**CN(c1ccccc1)c1cnc(CC[C@H]2CCCCOCC2)nn1**

conformer,shape,energy above the lowest (eV)
1,C1-N2-C3-C4 66°; C1-N2-C9-C10 -175°; N11-C12-C13-C14 -78°; C12-C13-C14-C15 -178°; C13-C14-C15-C16 172°,0.000
2,C1-N2-C3-C4 -130°; C1-N2-C9-C10 -168°; N11-C12-C13-C14 -154°; C12-C13-C14-C15 64°; C13-C14-C15-C16 63°,0.045
3,C1-N2-C3-C4 -106°; C1-N2-C9-C10 -175°; N11-C12-C13-C14 -65°; C12-C13-C14-C15 -62°; C13-C14-C15-C16 -54°,0.050
4,C1-N2-C3-C4 -110°; C1-N2-C9-C10 -176°; N11-C12-C13-C14 76°; C12-C13-C14-C15 -178°; C13-C14-C15-C16 -61°,0.055
5,C1-N2-C3-C4 70°; C1-N2-C9-C10 -176°; N11-C12-C13-C14 130°; C12-C13-C14-C15 -79°; C13-C14-C15-C16 61°,0.065

**O=C(c1nnns1)[C@H]1CSC[C@H]1[N+](=O)[O-]**

conformer,shape,energy above the lowest (eV)
1,O1-C2-C3-N4 168°; O1-C2-C8-C9 13°; C11-C12-N13-O14 146°,0.000
2,O1-C2-C3-N4 179°; O1-C2-C8-C9 -102°; C11-C12-N13-O14 -31°,0.074
3,O1-C2-C3-N4 -157°; O1-C2-C8-C9 -157°; C11-C12-N13-O14 -60°,0.094
4,O1-C2-C3-N4 -160°; O1-C2-C8-C9 -150°; C11-C12-N13-O14 115°,0.095

**O=C(c1nnns1)[C@H]1CSC[C@@H]1[N+](=O)[O-]**

conformer,shape,energy above the lowest (eV)
1,O1-C2-C3-N4 175°; O1-C2-C8-C9 -94°; C11-C12-N13-O14 -115°,0.000
2,O1-C2-C3-N4 -170°; O1-C2-C8-C9 -119°; C11-C12-N13-O14 -13°,0.012
3,O1-C2-C3-N4 -169°; O1-C2-C8-C9 103°; C11-C12-N13-O14 -164°,0.041

**CP(C)c1nnncc1C(=O)O**

conformer,shape,energy above the lowest (eV)
1,C1-P2-C4-N5 -106°; C8-C9-C10-O11 168°; C9-C10-O12-H20 -180°,0.000
2,C1-P2-C4-N5 -95°; C8-C9-C10-O11 -22°; C9-C10-O12-H20 178°,0.065
3,C1-P2-C4-N5 -51°; C8-C9-C10-O11 0°; C9-C10-O12-H20 0°,0.095
4,C1-P2-C4-N5 8°; C8-C9-C10-O11 18°; C9-C10-O12-H20 -1°,0.122

**c1ccc(N[C@H]2CC[C@H]3CCN[C@H]4NC[C@@]34C2)cc1**

conformer,shape,energy above the lowest (eV)
1,C3-C4-N5-C6 15°; C4-N5-C6-C7 154°,0.000
2,C3-C4-N5-C6 12°; C4-N5-C6-C7 156°,0.000
3,C3-C4-N5-C6 167°; C4-N5-C6-C7 85°,0.012
4,C3-C4-N5-C6 -14°; C4-N5-C6-C7 84°,0.029

**c1ccc(N[C@H]2CC[C@H]3CCN[C@@H]4NC[C@]34C2)cc1**

conformer,shape,energy above the lowest (eV)
1,C3-C4-N5-C6 164°; C4-N5-C6-C7 85°,0.000
2,C3-C4-N5-C6 15°; C4-N5-C6-C7 156°,0.080
3,C3-C4-N5-C6 -97°; C4-N5-C6-C7 170°,0.163
4,C3-C4-N5-C6 16°; C4-N5-C6-C7 155°,0.244